Electron affinities of radicals, computed (isolated molecules, 298.15 K, from a machine-learned potential, ±2 kJ/mol):

radical: anion | electron affinity (kJ/mol)
CP(C)C1[N]C1CCO: CP(C)C1[N-]C1CCO | 176.7
CP(C)C1NC1CC[O]: CP(C)C1NC1CC[O-] | 222.6
COC[CH]C(=O)C=[N+]=[N-]: COC[CH-]C(=O)C=[N+]=[N-] | 232.0